Computed geometry (isolated molecules, Å, at the energy minimum)

C=CCC[C@H]1C[C@@](O)(OCC)CS1, C10H18O2S

31
C10H18O2S
S -1.544 0.768 -0.599
H 1.351 -0.434 1.267
C -0.160 0.977 0.587
H 1.187 -2.948 -2.204
C -0.622 1.688 1.847
O 1.312 -0.590 -1.384
H -1.562 3.496 2.517
H -2.016 3.025 0.888
H 0.619 5.176 -0.567
H -0.937 -0.900 -2.237
H 0.229 1.758 2.533
C -0.138 4.018 1.024
H 2.167 -0.666 -0.951
H -0.321 -0.966 1.505
H 0.322 -5.097 -0.205
C -1.174 3.091 1.580
O 0.610 -2.500 -0.270
C -1.011 -0.879 -1.153
H -1.387 1.082 2.335
C -0.162 4.520 -0.210
C 0.352 -1.143 -0.510
H 0.691 4.266 1.680
C 0.350 -0.431 0.831
H 0.913 -5.407 -1.842
C 0.539 -3.340 -1.419
H -0.968 4.283 -0.893
H -1.722 -1.628 -0.813
H 0.606 1.570 0.087
H 1.992 -4.709 -0.627
C 0.968 -4.723 -0.996
H -0.486 -3.358 -1.800

Rotational constants (GHz): 1.781, 0.313, 0.309

C=C(C)/C(CCC(=O)O)=N\C, C8H13NO2

24
C8H13NO2
C 2.468 0.836 0.490
O -2.975 -0.471 -0.848
H -0.875 -0.037 -2.439
C 0.044 -1.163 -0.852
C -2.384 -1.343 -1.670
C 1.304 0.031 0.991
C -0.936 -1.043 -2.020
H 1.053 -1.303 -1.250
C 0.102 0.004 0.102
H 2.195 1.887 0.390
H 2.782 0.492 -0.497
H -2.301 0.192 -0.563
O -2.971 -2.298 -2.106
C -0.777 2.011 1.008
H -0.776 2.931 0.425
C 1.319 -0.659 2.131
H -1.689 2.003 1.602
H 2.194 -0.664 2.767
H 3.314 0.757 1.170
H -0.658 -1.755 -2.792
H -0.157 -2.063 -0.264
N -0.819 0.884 0.092
H 0.461 -1.232 2.455
H 0.081 2.002 1.680

Rotational constants (GHz): 1.975, 0.620, 0.548

C=C(C)CC(=O)OO[N+](=O)[O-], C5H7NO5

18
C5H7NO5
H -1.105 0.619 -1.817
H 0.741 -1.528 0.775
C -0.912 -0.194 -1.121
C 1.419 0.138 -1.872
O -0.658 2.008 3.748
O -1.449 2.000 1.701
H 2.467 -0.122 -1.894
O 0.560 1.034 2.220
H 1.098 0.978 -2.473
O -1.077 1.568 0.417
H 2.025 -1.919 -0.375
H 0.408 -2.615 -0.558
C 0.557 -0.556 -1.130
N -0.371 1.625 2.660
C 0.961 -1.718 -0.276
H -1.518 -1.058 -1.391
O -1.800 -0.471 1.124
C -1.347 0.210 0.261

Rotational constants (GHz): 2.045, 0.697, 0.655

O=C(O)C[C@H]1C=C(Br)C1, C6H7BrO2

16
C6H7BrO2
H -0.203 -1.417 0.851
H -0.912 0.561 2.084
O -1.426 -0.406 -2.803
H -0.541 1.587 0.678
C -1.314 -0.438 -1.459
Br 2.122 2.020 2.857
H 0.561 0.534 -1.384
O -2.269 -0.485 -0.729
H 0.655 -1.205 -1.529
C 0.262 -0.503 0.484
C 0.123 -0.399 -1.020
H -2.371 -0.424 -2.997
C 1.248 0.823 1.718
C 1.657 -0.250 1.036
C -0.194 0.757 1.292
H 2.603 -0.755 0.920

Rotational constants (GHz): 4.311, 0.372, 0.363

OB(O)/C=C(\O)Cc1ccc(Cl)cc1, C9H10BClO3

24
C9H10BClO3
O -0.877 1.814 -0.171
H 3.662 2.731 -1.349
H 1.498 4.456 0.493
C -1.176 -2.904 1.851
Cl -1.422 -4.001 3.170
C 1.295 1.544 -1.125
H -3.033 -1.889 2.176
C 0.030 1.129 -0.892
C -0.782 -1.141 -0.265
H 0.717 -3.754 1.322
H 1.898 0.879 -1.730
B 1.871 2.860 -0.581
O 3.140 3.316 -0.801
H -0.462 2.626 0.160
C 0.168 -2.114 0.036
H -1.485 0.053 -1.896
H 1.070 -2.182 -0.558
C -0.020 -3.000 1.091
C -2.139 -1.944 1.572
H -2.676 -0.310 0.299
C -1.935 -1.067 0.514
O 1.058 3.658 0.194
H 0.143 -0.597 -2.118
C -0.542 -0.165 -1.392

Rotational constants (GHz): 1.407, 0.224, 0.221

O=C[C@H]1C=C(Br)C1, C5H5BrO

12
C5H5BrO
C 0.209 -0.913 -0.655
Br -2.664 -1.896 -0.276
O 1.747 2.259 0.036
H 0.039 1.825 -0.939
H 0.786 -1.831 -0.577
C -0.783 -0.012 0.986
H 0.188 -0.574 -1.690
C 0.612 0.176 0.402
C 0.822 1.527 -0.215
H -1.292 0.438 1.822
C -1.113 -0.917 0.059
H 1.449 -0.083 1.047

Rotational constants (GHz): 8.387, 0.657, 0.644